## Isomers of C5H7F3N2S (computed, gas phase, 298.15 K, from a machine-learned potential, ±0.02 eV)

| isomer | ΔH relative to the lowest isomer listed (eV) |
| --- | --- |
| C=C(C)NC(=S)NC(F)(F)F | 0.000 |
| FC(F)(F)NC(=S)NC1CC1 | 0.378 |
| C=CCNC(=S)NC(F)(F)F | 0.113 |
| CSC[C@](N)(C#N)C(F)(F)F | 0.163 |